Isomers of C3H3F4NO3, calculated (isolated molecules, 298.15 K, ±0.5 kcal/mol)

isomer                           enthalpy above the lowest of these (kcal/mol)
O=C(O)N(CF)OC(F)(F)F             0.0
O=[N+]([O-])[C@@H](F)COC(F)(F)F  46.1